## Computed bond strengths (isolated molecules, 298.15 K, some bonds left out, from a machine-learned potential, ±2 kJ/mol)

### CC(=O)OCC(C)CC(=O)O

bond	radicals formed	bond dissociation enthalpy (kJ/mol)
C-C	C[CH]COC(C)=O + [CH2]C(=O)O	358
C-C	[CH2]OC(C)=O + C[CH]CC(=O)O	371
C-O	CC([O])=O + [CH2]C(C)CC(=O)O	376
C-C	CC(=O)OC[CH]CC(=O)O + [CH3]	377
C-C	[CH2]C(C)COC(C)=O + O=[C]O	391
C-C	[CH3] + CC(CO[C]=O)CC(=O)O	394
C-H	CC(=O)OCC(C)[CH]C(=O)O + [H]	400
C-H	C[C](COC(C)=O)CC(=O)O + [H]	411
C-H	CC(=O)O[CH]C(C)CC(=O)O + [H]	412
C-H	[CH2]C(=O)OCC(C)CC(=O)O + [H]	413
C-O	C[C]=O + CC(C[O])CC(=O)O	415
C-H	[CH2]C(COC(C)=O)CC(=O)O + [H]	429
O-H	CC(=O)OCC(C)CC([O])=O + [H]	455
C-O	CC(=O)OCC(C)C[C]=O + [OH]	458

### CC(=O)OCC(C)CC(C)(C)C

bond	radicals formed	bond dissociation enthalpy (kJ/mol)
C-C	[CH2]C(C)COC(C)=O + C[C](C)C	356
C-C	C[C](C)CC(C)COC(C)=O + [CH3]	359
C-C	CC(=O)OC[CH]CC(C)(C)C + [CH3]	363
C-C	[CH2]OC(C)=O + C[CH]CC(C)(C)C	364
C-C	C[CH]COC(C)=O + [CH2]C(C)(C)C	365
C-O	CC([O])=O + [CH2]C(C)CC(C)(C)C	377
C-C	[CH3] + CC(CO[C]=O)CC(C)(C)C	394
C-H	C[C](COC(C)=O)CC(C)(C)C + [H]	402
C-H	CC(=O)OCC(C)[CH]C(C)(C)C + [H]	409
C-H	CC(=O)O[CH]C(C)CC(C)(C)C + [H]	411
C-H	[CH2]C(=O)OCC(C)CC(C)(C)C + [H]	419
C-O	C[C]=O + CC(C[O])CC(C)(C)C	421
C-H	[CH2]C(COC(C)=O)CC(C)(C)C + [H]	424